Conformers of C[C@H]1CC[C@H](C(=O)O[C@H]2CCC[C@@H]3CCCC[C@@H]32)C1, computed (gas phase, atoms numbered as in the SMILES, hydrogens last, machine-learned potential, ±0.4 kJ/mol)

| conformer | shape | relative energy (kJ/mol) |
| --- | --- | --- |
| 1 | C4-C5-C6-O7 -14°; C5-C6-O8-C9 179°; C6-O8-C9-C10 133° | 0.00 |
| 2 | C4-C5-C6-O7 108°; C5-C6-O8-C9 176°; C6-O8-C9-C10 83° | 0.97 |
| 3 | C4-C5-C6-O7 -18°; C5-C6-O8-C9 175°; C6-O8-C9-C10 83° | 2.53 |
| 4 | C4-C5-C6-O7 -12°; C5-C6-O8-C9 176°; C6-O8-C9-C10 93° | 2.58 |
| 5 | C4-C5-C6-O7 128°; C5-C6-O8-C9 -179°; C6-O8-C9-C10 111° | 5.18 |